Bond lengths and angles, computed (isolated molecules, atoms numbered as in the SMILES, hydrogens last):

CO[C@H](O)C/C=C/N1CS[C@@H]2C[C@H](CO)N[C@@]21N

{"bond": "C1-O2", "length_angstrom": 1.415}
{"bond": "O2-C3", "length_angstrom": 1.403}
{"bond": "C3-O4", "length_angstrom": 1.401}
{"bond": "C3-C5", "length_angstrom": 1.523}
{"bond": "C5-C6", "length_angstrom": 1.498}
{"bond": "C6=C7", "length_angstrom": 1.342}
{"bond": "C7-N8", "length_angstrom": 1.394}
{"bond": "N8-C9", "length_angstrom": 1.438}
{"bond": "C9-S10", "length_angstrom": 1.809}
{"bond": "S10-C11", "length_angstrom": 1.820}
{"bond": "C11-C12", "length_angstrom": 1.528}
{"bond": "C12-C13", "length_angstrom": 1.528}
{"bond": "C13-C14", "length_angstrom": 1.519}
{"bond": "C14-O15", "length_angstrom": 1.423}
{"bond": "C13-N16", "length_angstrom": 1.457}
{"bond": "N16-C17", "length_angstrom": 1.456}
{"bond": "C17-N18", "length_angstrom": 1.447}
{"bond": "C17-N8", "length_angstrom": 1.463}
{"bond": "C17-C11", "length_angstrom": 1.554}

{"angle": "C1-O2-C3", "value_degrees": 112.5}
{"angle": "O2-C3-O4", "value_degrees": 112.1}
{"angle": "O2-C3-C5", "value_degrees": 107.0}
{"angle": "O4-C3-C5", "value_degrees": 111.8}
{"angle": "C3-C5-C6", "value_degrees": 111.6}
{"angle": "C5-C6-C7", "value_degrees": 121.8}
{"angle": "C6-C7-N8", "value_degrees": 126.1}
{"angle": "C7-N8-C9", "value_degrees": 116.8}
{"angle": "C7-N8-C17", "value_degrees": 116.2}
{"angle": "C9-N8-C17", "value_degrees": 112.0}
{"angle": "N8-C9-S10", "value_degrees": 105.4}
{"angle": "C9-S10-C11", "value_degrees": 93.1}
{"angle": "S10-C11-C12", "value_degrees": 115.0}
{"angle": "S10-C11-C17", "value_degrees": 107.3}

C[C@](CF)(c1nonc1N)[C@](O)(S)CCN

{"bond": "C1-C2", "length_angstrom": 1.533}
{"bond": "C2-C3", "length_angstrom": 1.531}
{"bond": "C3-F4", "length_angstrom": 1.391}
{"bond": "C2-C5", "length_angstrom": 1.513}
{"bond": "C5:N6", "length_angstrom": 1.303}
{"bond": "N6:O7", "length_angstrom": 1.361}
{"bond": "O7:N8", "length_angstrom": 1.381}
{"bond": "N8:C9", "length_angstrom": 1.304}
{"bond": "C9-N10", "length_angstrom": 1.376}
{"bond": "C2-C11", "length_angstrom": 1.566}
{"bond": "C11-O12", "length_angstrom": 1.411}
{"bond": "C11-S13", "length_angstrom": 1.846}
{"bond": "C11-C14", "length_angstrom": 1.534}
{"bond": "C14-C15", "length_angstrom": 1.523}
{"bond": "C15-N16", "length_angstrom": 1.472}
{"bond": "C9:C5", "length_angstrom": 1.438}

{"angle": "C1-C2-C3", "value_degrees": 108.8}
{"angle": "C1-C2-C5", "value_degrees": 109.1}
{"angle": "C1-C2-C11", "value_degrees": 111.7}
{"angle": "C3-C2-C5", "value_degrees": 105.9}
{"angle": "C3-C2-C11", "value_degrees": 113.2}
{"angle": "C5-C2-C11", "value_degrees": 108.0}
{"angle": "C2-C3-F4", "value_degrees": 110.9}
{"angle": "C2-C5-N6", "value_degrees": 121.5}
{"angle": "C2-C5-C9", "value_degrees": 130.8}
{"angle": "N6-C5-C9", "value_degrees": 107.6}
{"angle": "C5-N6-O7", "value_degrees": 107.1}
{"angle": "N6-O7-N8", "value_degrees": 110.6}
{"angle": "O7-N8-C9", "value_degrees": 105.7}
{"angle": "N8-C9-N10", "value_degrees": 123.1}